Computed conformers (gas phase, atoms numbered as in the SMILES, hydrogens last, ±0.1 kcal/mol)

O=C(Oc1ccccc1)[C@@H]1C[C@@H]2CCCN[C@H]3CC[C@@]23CN1

| conformer | shape | ΔE (kcal/mol) |
| --- | --- | --- |
| 1 | O1-C2-O3-C4 -2°; C2-O3-C4-C5 120°; O1-C2-C10-C11 95°; C2 on C10 equatorial; C13 on C12 equatorial; C19 on C20 equatorial; C17 on C20 axial | 0.00 |
| 2 | O1-C2-O3-C4 0°; C2-O3-C4-C5 -121°; O1-C2-C10-C11 139°; C2 on C10 equatorial; C13 on C12 equatorial; C19 on C20 equatorial; C17 on C20 axial | 1.12 |
| 3 | O1-C2-O3-C4 2°; C2-O3-C4-C5 62°; O1-C2-C10-C11 -15°; C2 on C10 equatorial; C13 on C12 equatorial; C19 on C20 equatorial; C17 on C20 axial | 1.39 |
| 4 | O1-C2-O3-C4 -2°; C2-O3-C4-C5 120°; O1-C2-C10-C11 89°; C2 on C10 equatorial; C13 on C12 equatorial; C19 on C20 equatorial; C17 on C20 axial | 2.71 |
| 5 | O1-C2-O3-C4 -3°; C2-O3-C4-C5 87°; O1-C2-C10-C11 -94°; C2 on C10 equatorial; C13 on C12 equatorial; C19 on C20 equatorial; C17 on C20 axial | 3.45 |

O=C(Oc1ccccc1)[C@@H]1C[C@@H]2CCCN[C@H]3CC[C@]23CN1

| conformer | shape | ΔE (kcal/mol) |
| --- | --- | --- |
| 1 | O1-C2-O3-C4 -2°; C2-O3-C4-C5 -75°; O1-C2-C10-C11 95°; C2 on C10 equatorial; C13 on C12 equatorial; C19 on C20 axial; C17 on C20 equatorial | 0.00 |
| 2 | O1-C2-O3-C4 -2°; C2-O3-C4-C5 117°; O1-C2-C10-C11 96°; C2 on C10 equatorial; C13 on C12 equatorial; C19 on C20 axial; C17 on C20 equatorial | 0.25 |
| 3 | O1-C2-O3-C4 1°; C2-O3-C4-C5 78°; O1-C2-C10-C11 146°; C2 on C10 equatorial; C13 on C12 equatorial; C19 on C20 axial; C17 on C20 equatorial | 0.79 |
| 4 | O1-C2-O3-C4 3°; C2-O3-C4-C5 -124°; O1-C2-C10-C11 -8°; C2 on C10 equatorial; C13 on C12 equatorial; C19 on C20 axial; C17 on C20 equatorial | 1.09 |
| 5 | O1-C2-O3-C4 4°; C2-O3-C4-C5 94°; O1-C2-C10-C11 -9°; C2 on C10 equatorial; C13 on C12 equatorial; C19 on C20 axial; C17 on C20 equatorial | 1.22 |

O=C(Oc1ccccc1)[C@@H]1C[C@H]2CCCN[C@@H]3CC[C@@]23CN1

| conformer | shape | ΔE (kcal/mol) |
| --- | --- | --- |
| 1 | O1-C2-O3-C4 -3°; C2-O3-C4-C5 123°; O1-C2-C10-C11 135°; C2 on C10 axial; C13 on C12 equatorial; C19 on C20 axial; C17 on C20 equatorial | 0.00 |
| 2 | O1-C2-O3-C4 1°; C2-O3-C4-C5 -122°; O1-C2-C10-C11 -35°; C2 on C10 axial; C13 on C12 equatorial; C19 on C20 axial; C17 on C20 equatorial | 0.83 |
| 3 | O1-C2-O3-C4 0°; C2-O3-C4-C5 72°; O1-C2-C10-C11 98° | 3.07 |
| 4 | O1-C2-O3-C4 -4°; C2-O3-C4-C5 127°; O1-C2-C10-C11 98° | 3.34 |
| 5 | O1-C2-O3-C4 -2°; C2-O3-C4-C5 -59°; O1-C2-C10-C11 -95° | 4.07 |